**Reaction enthalpies from bond strengths (calculated, gas phase, 298.15 K, bond dissociation enthalpies in kcal/mol, ±0.6 kcal/mol)**

C=CCNS(=O)(=O)CC(=O)O + BrBr (bromine) → O=C(O)CS(=O)(=O)NCBr + C=CBr; broken C-C in C=CCNS(=O)(=O)CC(=O)O 96.1, Br-Br in BrBr (bromine) 46.0; formed C-Br in O=C(O)CS(=O)(=O)NCBr 67.5, C-Br in C=CBr 79.8; ΔH 142.1 - 147.3 = -5.2 kcal/mol